Reaction enthalpies from bond strengths (computed, isolated molecules, 298.15 K, bond dissociation enthalpies in kcal/mol, machine-learned potential, ±0.5 kcal/mol):

O=[N+]([O-])CC=NCC1CC1 + ammonia, N -> NCC=NCC1CC1 + O=[NH+][O-]; broken C-N in O=[N+]([O-])CC=NCC1CC1 48.2, N-H in ammonia, N 107.2; formed C-N in NCC=NCC1CC1 75.2, N-H in O=[NH+][O-] 70.4; ΔH 155.4 - 145.6 = 9.8 kcal/mol

O=[N+]([O-])CN=CCc1ccccc1 + hydrogen fluoride, F -> fluoromethylbenzene, FCc1ccccc1 + C=NC[N+](=O)[O-]; broken C-C in O=[N+]([O-])CN=CCc1ccccc1 81.0, F-H in hydrogen fluoride, F 136.3; formed C-F in fluoromethylbenzene, FCc1ccccc1 98.9, C-H in C=NC[N+](=O)[O-] 98.4; ΔH 217.3 - 197.3 = 20.0 kcal/mol

OCC=NCF + bromine, BrBr -> OCBr + FCN=CBr; broken C-C in OCC=NCF 91.8, Br-Br in bromine, BrBr 46.0; formed C-Br in OCBr 68.7, C-Br in FCN=CBr 72.4; ΔH 137.8 - 141.1 = -3.3 kcal/mol